## Interaction energies of C[Si](C)(C)CS and N-methylacetamide (CNC(C)=O), S···C, computed (gas phase, molecules kept rigid in the shapes that they have in contact, zero with the same shapes far apart, machine-learned potential, ±0.1 kcal/mol)

distance (Å),energy (kcal/mol)
3.19,-3.9
3.39,-5.9
3.59,-6.4
3.79,-6.1
3.99,-5.5
4.29,-4.5
4.59,-3.5
5.09,-2.3
5.59,-1.5
6.59,-0.7
7.59,-0.4
9.59,-0.1